Enthalpies of homolysis, calculated (isolated molecules, 298.15 K, ±2 kJ/mol)

**NC(=O)c1ccc2ccc(F)nc2c1**

bond  radicals formed                                   enthalpy of homolysis (kJ/mol)
C-N   [NH2] (amino radical) + O=[C]c1ccc2ccc(F)nc2c1    413
C-C   N[C]=O + Fc1ccc2cc[c]cc2n1                        421
C-F   NC(=O)c1ccc2cc[c]nc2c1 + [F] (fluorine atom)      527
N-H   [NH]C(=O)c1ccc2ccc(F)nc2c1 + [H] (hydrogen atom)  465
C-H   NC(=O)c1[c]cc2ccc(F)nc2c1 + [H] (hydrogen atom)   471
C-H   NC(=O)c1c[c]c2ccc(F)nc2c1 + [H] (hydrogen atom)   474
C-H   NC(=O)c1ccc2[c]cc(F)nc2c1 + [H] (hydrogen atom)   475
C-H   NC(=O)c1ccc2c[c]c(F)nc2c1 + [H] (hydrogen atom)   482
C-H   NC(=O)c1[c]c2nc(F)ccc2cc1 + [H] (hydrogen atom)   474

**c1ccc(Oc2cnn[nH]2)cc1**

bond  radicals formed                                enthalpy of homolysis (kJ/mol)
C-O   [c]1ccccc1 (phenyl radical) + [O]c1cnn[nH]1    298
C-O   [O]c1ccccc1 (phenoxy radical) + [c]1cnn[nH]1   356
C-H   [c]1ccc(Oc2cnn[nH]2)cc1 + [H] (hydrogen atom)  475
C-H   [c]1cccc(Oc2cnn[nH]2)c1 + [H] (hydrogen atom)  472
C-H   [c]1ccccc1Oc1cnn[nH]1 + [H] (hydrogen atom)    475
C-H   [c]1nn[nH]c1Oc1ccccc1 + [H] (hydrogen atom)    503
N-H   C1=C(Oc2ccccc2)[N]N=N1 + [H] (hydrogen atom)   400

**OCN1CCC(F)C1**

bond  radicals formed                            enthalpy of homolysis (kJ/mol)
C-O   [OH] (hydroxyl radical) + [CH2]N1CCC(F)C1  377
C-N   [CH2]O + FC1CC[N]C1                        331
C-F   OCN1C[CH]CC1 + [F] (fluorine atom)         473
O-H   [O]CN1CCC(F)C1 + [H] (hydrogen atom)       441
C-H   O[CH]N1CCC(F)C1 + [H] (hydrogen atom)      391
C-H   OCN1[CH]CC(F)C1 + [H] (hydrogen atom)      387
C-H   OCN1C[CH]C(F)C1 + [H] (hydrogen atom)      412
C-H   OCN1CC[C](F)C1 + [H] (hydrogen atom)       418
C-H   OCN1[CH]C(F)CC1 + [H] (hydrogen atom)      376

**C=Cc1cc(N)n[nH]1**

bond  radicals formed                            enthalpy of homolysis (kJ/mol)
C-C   [CH]=C (vinyl radical) + Nc1c[c][nH]n1     516
C-N   C=Cc1c[c]n[nH]1 + [NH2] (amino radical)    457
C-H   [CH]=Cc1cc(N)n[nH]1 + [H] (hydrogen atom)  464
C-H   C=[C]c1cc(N)n[nH]1 + [H] (hydrogen atom)   437
C-H   C=Cc1[c]c(N)n[nH]1 + [H] (hydrogen atom)   505
N-H   C=Cc1cc([NH])n[nH]1 + [H] (hydrogen atom)  378
N-H   C=CC1=CC(N)=N[N]1 + [H] (hydrogen atom)    376

**CC(=O)Oc1ccc2ccc(C(C)(C)C)cc2n1**

bond  radicals formed                                            enthalpy of homolysis (kJ/mol)
C-C   [CH3] (methyl radical) + CC(C)(C)c1ccc2ccc(O[C]=O)nc2c1    384
C-O   C[C]=O (acetyl radical) + CC(C)(C)c1ccc2ccc([O])nc2c1      334
C-O   CC([O])=O + CC(C)(C)c1ccc2cc[c]nc2c1                       409
C-C   CC(=O)Oc1ccc2cc[c]cc2n1 + C[C](C)C (tert-butyl radical)    415
C-C   C[C](C)c1ccc2ccc(OC(C)=O)nc2c1 + [CH3] (methyl radical)    316
C-H   [CH2]C(=O)Oc1ccc2ccc(C(C)(C)C)cc2n1 + [H] (hydrogen atom)  412
C-H   CC(=O)Oc1[c]cc2ccc(C(C)(C)C)cc2n1 + [H] (hydrogen atom)    478
C-H   CC(=O)Oc1c[c]c2ccc(C(C)(C)C)cc2n1 + [H] (hydrogen atom)    473
C-H   CC(=O)Oc1ccc2[c]cc(C(C)(C)C)cc2n1 + [H] (hydrogen atom)    472
C-H   CC(=O)Oc1ccc2c[c]c(C(C)(C)C)cc2n1 + [H] (hydrogen atom)    467
C-H   [CH2]C(C)(C)c1ccc2ccc(OC(C)=O)nc2c1 + [H] (hydrogen atom)  430
C-H   CC(=O)Oc1ccc2ccc(C(C)(C)C)[c]c2n1 + [H] (hydrogen atom)    476

**COC=CC=CC(F)F**

bond  radicals formed                          enthalpy of homolysis (kJ/mol)
C-O   [CH3] (methyl radical) + [O]C=CC=CC(F)F  238
C-O   C[O] (methoxy radical) + [CH]=CC=CC(F)F  429
C-C   [CH]=COC + [CH]=CC(F)F                   499
C-C   [CH]=CC=COC + F[CH]F                     447
C-F   COC=CC=C[CH]F + [F] (fluorine atom)      424
C-H   [CH2]OC=CC=CC(F)F + [H] (hydrogen atom)  414
C-H   CO[C]=CC=CC(F)F + [H] (hydrogen atom)    461
C-H   COC=[C]C=CC(F)F + [H] (hydrogen atom)    442
C-H   COC=C[C]=CC(F)F + [H] (hydrogen atom)    433
C-H   COC=CC=[C]C(F)F + [H] (hydrogen atom)    474
C-H   COC=CC=C[C](F)F + [H] (hydrogen atom)    361